# Bond dissociation enthalpies (calculated, isolated molecules, 298.15 K, ±2 kJ/mol)

## NCCOC(=S)CC(N)=O

bond	radicals formed	bond dissociation enthalpy (kJ/mol)
C-N	amino radical ([NH2]) + [CH2]COC(=S)CC(N)=O	365.4
C-C	[CH2]N + [CH2]OC(=S)CC(N)=O	350.4
C-O	[CH2]CN + NC(=O)CC([O])=S	275.5
C-O	NCC[O] + NC(=O)C[C]=S	401.0
C-C	NCCO[C]=S + [CH2]C(N)=O	359.5
C-C	[CH2]C(=S)OCCN + N[C]=O	320.7
C-N	NCCOC(=S)C[C]=O + amino radical ([NH2])	416.3
N-H	[NH]CCOC(=S)CC(N)=O + hydrogen atom ([H])	423.8
C-H	N[CH]COC(=S)CC(N)=O + hydrogen atom ([H])	382.5
C-H	NC[CH]OC(=S)CC(N)=O + hydrogen atom ([H])	417.4
C-H	NCCOC(=S)[CH]C(N)=O + hydrogen atom ([H])	379.1
N-H	[NH]C(=O)CC(=S)OCCN + hydrogen atom ([H])	476.2

## CC(=O)C=CC(C=O)CC#N

bond	radicals formed	bond dissociation enthalpy (kJ/mol)
C-C	methyl radical ([CH3]) + N#CCC(C=O)C=C[C]=O	359.9
C-C	acetyl radical (C[C]=O) + [CH]=CC(C=O)CC#N	402.8
C-C	[CH]=CC(C)=O + N#CC[CH]C=O	385.7
C-C	CC(=O)C=C[CH]CC#N + formyl radical ([CH]=O)	274.5
C-C	CC(=O)C=C[CH]C=O + [CH2]C#N	259.2
C-C	[CH2]C(C=O)C=CC(C)=O + [C]#N	505.5
C-H	[CH2]C(=O)C=CC(C=O)CC#N + hydrogen atom ([H])	401.0
C-H	CC(=O)[C]=CC(C=O)CC#N + hydrogen atom ([H])	458.3
C-H	CC(=O)C=[C]C(C=O)CC#N + hydrogen atom ([H])	452.4
C-H	CC(=O)C=C[C](C=O)CC#N + hydrogen atom ([H])	339.0
C-H	CC(=O)C=CC([C]=O)CC#N + hydrogen atom ([H])	383.9
C-H	CC(=O)C=CC([CH]C#N)C=O + hydrogen atom ([H])	392.3

## CCc1ccc2nc(C(C)C)[nH]c2c1

bond	radicals formed	bond dissociation enthalpy (kJ/mol)
C-C	methyl radical ([CH3]) + [CH2]c1ccc2nc(C(C)C)[nH]c2c1	321.8
C-C	ethyl radical ([CH2]C) + CC(C)c1nc2cc[c]cc2[nH]1	427.7
C-C	CCc1ccc2n[c][nH]c2c1 + isopropyl radical (C[CH]C)	448.8
C-C	C[CH]c1nc2ccc(CC)cc2[nH]1 + methyl radical ([CH3])	318.7
C-H	[CH2]Cc1ccc2nc(C(C)C)[nH]c2c1 + hydrogen atom ([H])	424.8
C-H	C[CH]c1ccc2nc(C(C)C)[nH]c2c1 + hydrogen atom ([H])	363.4
C-H	CCc1[c]cc2nc(C(C)C)[nH]c2c1 + hydrogen atom ([H])	472.0
C-H	CCc1c[c]c2nc(C(C)C)[nH]c2c1 + hydrogen atom ([H])	477.8
C-H	CCc1ccc2nc([C](C)C)[nH]c2c1 + hydrogen atom ([H])	355.3
C-H	[CH2]C(C)c1nc2ccc(CC)cc2[nH]1 + hydrogen atom ([H])	425.0
N-H	CCc1ccc2c(c1)[N]C(C(C)C)=N2 + hydrogen atom ([H])	403.7
C-H	CCc1[c]c2[nH]c(C(C)C)nc2cc1 + hydrogen atom ([H])	473.6

## CC(=O)OC1CC(Br)OC1=O

bond	radicals formed	bond dissociation enthalpy (kJ/mol)
C-C	methyl radical ([CH3]) + O=[C]OC1CC(Br)OC1=O	403.6
C-O	acetyl radical (C[C]=O) + [O]C1CC(Br)OC1=O	421.0
C-O	CC([O])=O + O=C1[CH]CC(Br)O1	337.4
C-Br	CC(=O)OC1C[CH]OC1=O + bromine atom ([Br])	285.3
C-H	[CH2]C(=O)OC1CC(Br)OC1=O + hydrogen atom ([H])	412.6
C-H	CC(=O)O[C]1CC(Br)OC1=O + hydrogen atom ([H])	387.4
C-H	CC(=O)OC1[CH]C(Br)OC1=O + hydrogen atom ([H])	411.5
C-H	CC(=O)OC1C[C](Br)OC1=O + hydrogen atom ([H])	411.0